**Conformers (calculated, gas phase, atoms numbered as in the SMILES, hydrogens last, ±0.004 eV)**

**COC(=O)[C@H]1C[C@H](CO)[C@@H]1NN**

| conformer | shape | energy above the lowest (eV) |
| --- | --- | --- |
| 1 | C1-O2-C3-O4 1°; O2-C3-C5-C6 -171°; C6-C7-C8-O9 -162°; C7-C8-O9-H22 72°; C7-C10-N11-N12 88° | 0.000 |
| 2 | C1-O2-C3-O4 2°; O2-C3-C5-C6 -30°; C6-C7-C8-O9 -50°; C7-C8-O9-H22 175°; C7-C10-N11-N12 179° | 0.083 |
| 3 | C1-O2-C3-O4 0°; O2-C3-C5-C6 -176°; C6-C7-C8-O9 -178°; C7-C8-O9-H22 -72°; C7-C10-N11-N12 81°; hydrogen bond N12-H···O9 2.25 Å | 0.093 |
| 4 | C1-O2-C3-O4 -3°; O2-C3-C5-C6 152°; C6-C7-C8-O9 -162°; C7-C8-O9-H22 -41°; C7-C10-N11-N12 -171° | 0.130 |
| 5 | C1-O2-C3-O4 -1°; O2-C3-C5-C6 49°; C6-C7-C8-O9 68°; C7-C8-O9-H22 65°; C7-C10-N11-N12 77° | 0.144 |

**COC(=O)[C@H]1C[C@@H](CO)[C@H]1NN**

| conformer | shape | energy above the lowest (eV) |
| --- | --- | --- |
| 1 | C1-O2-C3-O4 -1°; O2-C3-C5-C6 138°; C6-C7-C8-O9 161°; C7-C8-O9-H22 -63°; C7-C10-N11-N12 176° | 0.000 |
| 2 | C1-O2-C3-O4 -1°; O2-C3-C5-C6 162°; C6-C7-C8-O9 172°; C7-C8-O9-H22 -58°; C7-C10-N11-N12 180° | 0.008 |
| 3 | C1-O2-C3-O4 0°; O2-C3-C5-C6 32°; C6-C7-C8-O9 173°; C7-C8-O9-H22 -47°; C7-C10-N11-N12 -174° | 0.017 |
| 4 | C1-O2-C3-O4 -2°; O2-C3-C5-C6 -175°; C6-C7-C8-O9 163°; C7-C8-O9-H22 -79°; C7-C10-N11-N12 -89° | 0.047 |
| 5 | C1-O2-C3-O4 4°; O2-C3-C5-C6 36°; C6-C7-C8-O9 52°; C7-C8-O9-H22 68°; C7-C10-N11-N12 -88°; hydrogen bond N11-H···O4 2.25 Å | 0.052 |

**COC(=O)[C@H]1C[C@@H](CO)[C@@H]1NN**

| conformer | shape | energy above the lowest (eV) |
| --- | --- | --- |
| 1 | C1-O2-C3-O4 -1°; O2-C3-C5-C6 131°; C6-C7-C8-O9 175°; C7-C8-O9-H22 -180°; C7-C10-N11-N12 69°; hydrogen bond N12-H···O9 2.17 Å | 0.000 |
| 2 | C1-O2-C3-O4 -2°; O2-C3-C5-C6 127°; C6-C7-C8-O9 167°; C7-C8-O9-H22 -179°; C7-C10-N11-N12 -178° | 0.044 |
| 3 | C1-O2-C3-O4 0°; O2-C3-C5-C6 -58°; C6-C7-C8-O9 175°; C7-C8-O9-H22 178°; C7-C10-N11-N12 69°; hydrogen bond N12-H···O9 2.17 Å | 0.050 |
| 4 | C1-O2-C3-O4 -2°; O2-C3-C5-C6 125°; C6-C7-C8-O9 169°; C7-C8-O9-H22 69°; C7-C10-N11-N12 -175° | 0.061 |

**COC(=O)[C@H]1C[C@H](CO)N1**

| conformer | shape | energy above the lowest (eV) |
| --- | --- | --- |
| 1 | C1-O2-C3-O4 0°; O2-C3-C5-C6 82°; C6-C7-C8-O9 -55°; C7-C8-O9-H20 -43°; hydrogen bond O9-H···N10 2.22 Å | 0.000 |
| 2 | C1-O2-C3-O4 0°; O2-C3-C5-C6 -93°; C6-C7-C8-O9 -54°; C7-C8-O9-H20 -43°; hydrogen bond O9-H···N10 2.23 Å | 0.082 |
| 3 | C1-O2-C3-O4 0°; O2-C3-C5-C6 80°; C6-C7-C8-O9 72°; C7-C8-O9-H20 -178° | 0.149 |
| 4 | C1-O2-C3-O4 0°; O2-C3-C5-C6 -96°; C6-C7-C8-O9 -161°; C7-C8-O9-H20 61° | 0.153 |
| 5 | C1-O2-C3-O4 0°; O2-C3-C5-C6 79°; C6-C7-C8-O9 73°; C7-C8-O9-H20 -67° | 0.159 |

**COC(=O)[C@H]1C[C@@H](CO)N1**

| conformer | shape | energy above the lowest (eV) |
| --- | --- | --- |
| 1 | C1-O2-C3-O4 2°; O2-C3-C5-C6 80°; C6-C7-C8-O9 39°; C7-C8-O9-H20 59°; hydrogen bond O9-H···O4 2.03 Å | 0.000 |
| 2 | C1-O2-C3-O4 -2°; O2-C3-C5-C6 -165°; C6-C7-C8-O9 53°; C7-C8-O9-H20 42°; hydrogen bond O9-H···N10 2.25 Å | 0.043 |
| 3 | C1-O2-C3-O4 -3°; O2-C3-C5-C6 -174°; C6-C7-C8-O9 160°; C7-C8-O9-H20 -62° | 0.094 |
| 4 | C1-O2-C3-O4 -3°; O2-C3-C5-C6 -172°; C6-C7-C8-O9 177°; C7-C8-O9-H20 -165° | 0.155 |

**COC(=O)[C@H]1C[C@H](CO[C@H]2CCc3snnc3[C@H]2C#N)CC[C@H]1C**

| conformer | shape | energy above the lowest (eV) |
| --- | --- | --- |
| 1 | C1-O2-C3-O4 2°; O2-C3-C5-C6 105°; C6-C7-C8-O9 60°; C7-C8-O9-C10 70°; C8-O9-C10-C11 138°; C3 on C5 axial; C8 on C7 equatorial; C24 on C23 equatorial | 0.000 |
| 2 | C1-O2-C3-O4 0°; O2-C3-C5-C6 127°; C6-C7-C8-O9 -62°; C7-C8-O9-C10 -180°; C8-O9-C10-C11 172°; C3 on C5 axial; C8 on C7 equatorial; C24 on C23 equatorial | 0.043 |
| 3 | C1-O2-C3-O4 -1°; O2-C3-C5-C6 172°; C6-C7-C8-O9 62°; C7-C8-O9-C10 -169°; C8-O9-C10-C11 175°; C3 on C5 equatorial; C8 on C7 axial; C24 on C23 axial | 0.137 |
| 4 | C1-O2-C3-O4 1°; O2-C3-C5-C6 -16°; C6-C7-C8-O9 173°; C7-C8-O9-C10 -179°; C8-O9-C10-C11 173°; C3 on C5 equatorial; C8 on C7 axial; C24 on C23 axial | 0.153 |
| 5 | C1-O2-C3-O4 0°; O2-C3-C5-C6 13°; C6-C7-C8-O9 60°; C7-C8-O9-C10 -171°; C8-O9-C10-C11 175°; C3 on C5 equatorial; C8 on C7 axial; C24 on C23 axial | 0.180 |